**Bond strengths of COc1ccc(CO[SiH3])cc1 (computed, gas phase, 298.15 K, machine-learned potential, ±2 kJ/mol)**

| bond | radicals formed | bond dissociation enthalpy (kJ/mol) |
| --- | --- | --- |
| C-O | methyl radical, [CH3] + [O]c1ccc(CO[SiH3])cc1 | 270 |
| C-O | [CH2]c1ccc(OC)cc1 + [O][SiH3] | 349 |
| C-H | COc1ccc([CH]O[SiH3])cc1 + hydrogen atom, [H] | 352 |
| Si-H | COc1ccc(CO[SiH2])cc1 + hydrogen atom, [H] | 388 |
| C-H | [CH2]Oc1ccc(CO[SiH3])cc1 + hydrogen atom, [H] | 409 |
| C-C | COc1cc[c]cc1 + [CH2]O[SiH3] | 422 |
| C-O | methoxy radical, C[O] + [SiH3]OCc1cc[c]cc1 | 427 |
| O-Si | COc1ccc(C[O])cc1 + [SiH3] | 470 |
| C-H | COc1c[c]c(CO[SiH3])cc1 + hydrogen atom, [H] | 471 |
| C-H | COc1[c]cc(CO[SiH3])cc1 + hydrogen atom, [H] | 471 |